Computed positions (Å), a relaxed molecule. Atoms in the order of the SMILES, hydrogens last

18
C7H8O3
C -1.546 -1.440 -0.814
C -0.611 -0.857 -0.054
C 0.721 -1.470 0.081
C 1.896 -0.829 0.076
C 2.029 0.622 -0.149
O 1.169 1.363 -0.561
O 3.277 1.046 0.128
C -0.934 0.356 0.774
C -1.954 1.325 0.244
O -0.403 0.506 1.852
H -1.343 -2.364 -1.338
H -2.530 -1.010 -0.934
H 0.742 -2.549 0.183
H 2.816 -1.377 0.210
H 3.284 1.996 -0.045
H -1.679 1.636 -0.761
H -1.994 2.183 0.907
H -2.939 0.861 0.201

Bonds of each atom but hydrogen, with their lengths:
C1: C2 1.339, H11 1.081, H12 1.081
C2: C1 1.339, C3 1.472, C8 1.504
C3: C2 1.472, C4 1.338, H13 1.084
C4: C3 1.338, C5 1.474, H14 1.079
C5: C4 1.474, O6 1.208, O7 1.347
O6: C5 1.208
O7: C5 1.347, H15 0.966
C8: C2 1.504, C9 1.503, O10 1.211
C9: C8 1.503, H16 1.087, H17 1.085, H18 1.090
O10: C8 1.211

Double bonds: C1=C2, C3=C4, C5=O6, C8=O10

SMILES: C=C(/C=C\C(=O)O)C(C)=O